Conformers of C=C[C@@H]1CC[C@@H]1COC, computed (isolated molecules, atoms numbered as in the SMILES, hydrogens last, from a machine-learned potential, ±0.4 kJ/mol)

| conformer | shape | energy above the lowest (kJ/mol) |
| --- | --- | --- |
| 1 | C1-C2-C3-C4 -133°; C5-C6-C7-O8 -45°; C6-C7-O8-C9 -179° | 0.00 |
| 2 | C1-C2-C3-C4 -7°; C5-C6-C7-O8 -174°; C6-C7-O8-C9 178° | 1.69 |
| 3 | C1-C2-C3-C4 -137°; C5-C6-C7-O8 73°; C6-C7-O8-C9 -180° | 3.57 |
| 4 | C1-C2-C3-C4 -136°; C5-C6-C7-O8 -40°; C6-C7-O8-C9 -175° | 4.48 |